Calculated positions (Å) and forces (eV/Å, ±0.009), distorted molecules. Atoms in the order of the SMILES, hydrogens last

O=C(C[C@H]1CO1)/N=C\S

Energy above the relaxed shape: 1.134 eV

O1: at (1.254, 0.063, -1.362); force (-0.016, -0.344, -1.499)
C2: at (1.175, -0.123, -0.185); force (-0.951, 4.992, 0.590)
C3: at (0.516, 1.050, 0.726); force (-0.667, -2.528, -4.112)
C4: at (-0.926, 1.207, 0.211); force (1.165, 3.553, 1.661)
C5: at (-1.449, 1.190, -1.164); force (-0.159, 0.987, -0.233)
O6: at (-1.627, 0.134, -0.199); force (-1.492, -1.842, -0.667)
N7: at (1.809, -1.075, 0.477); force (2.028, 1.165, 0.778)
C8: at (1.268, -2.150, 0.623); force (-0.119, -6.948, 1.678)
S9: at (-0.230, -2.875, 0.105); force (0.648, -1.286, 0.653)
H10: at (1.112, 1.914, 0.550); force (0.331, 0.721, 0.131)
H11: at (0.490, 0.707, 1.695); force (0.040, -0.324, 2.360)
H12: at (-1.436, 1.932, 0.885); force (-0.134, -0.708, -0.344)
H13: at (-0.744, 0.968, -1.949); force (-0.147, -0.186, -0.102)
H14: at (-2.352, 1.820, -1.438); force (1.119, -1.072, 0.601)
H15: at (1.797, -3.050, 1.120); force (-0.227, 1.804, -0.426)
H16: at (-0.697, -1.779, -0.315); force (-1.419, 2.014, -1.070)

O=C(CC(F)(F)F)OC[C@H]1CO1

Energy above the relaxed shape: 1.104 eV

O1: at (0.417, 0.566, 1.350); force (1.054, -1.639, -0.221)
C2: at (0.670, -0.382, 0.616); force (-2.331, 2.246, -0.367)
C3: at (0.931, -1.821, 0.942); force (0.072, 2.252, 2.895)
C4: at (1.181, -1.939, 2.481); force (5.910, -1.665, -4.784)
F5: at (2.342, -1.202, 2.810); force (-2.054, -0.856, -0.058)
F6: at (0.222, -1.651, 3.188); force (-2.877, 0.864, 2.825)
F7: at (1.578, -3.257, 2.626); force (-0.657, 0.880, 0.793)
O8: at (0.468, -0.264, -0.710); force (0.708, -0.175, -0.509)
C9: at (0.193, 1.059, -1.240); force (1.150, 0.483, 1.720)
C10: at (-1.252, 1.366, -1.117); force (0.930, -2.449, 2.105)
C11: at (-1.889, 2.089, -2.080); force (-0.499, 1.613, -5.031)
O12: at (-2.087, 0.653, -2.106); force (0.371, 1.085, 0.814)
H13: at (0.074, -2.384, 0.715); force (-1.095, -0.738, -0.434)
H14: at (1.752, -2.131, 0.377); force (1.310, -0.789, -0.558)
H15: at (0.842, 1.816, -0.658); force (-1.051, -1.079, -0.998)
H16: at (0.468, 1.002, -2.282); force (0.123, 0.041, -0.168)
H17: at (-1.705, 1.345, -0.138); force (0.272, -0.061, 0.233)
H18: at (-2.718, 2.713, -1.917); force (-1.149, 0.368, 0.620)
H19: at (-1.354, 2.445, -3.005); force (-0.188, -0.381, 1.122)